Isomers (computed, gas phase, 298.15 K, from a machine-learned potential, ±0.4 kcal/mol)

C8H15NO3

isomer: relative enthalpy (kcal/mol)
- CC(=O)CNC(=O)OCC(C)C: 0.0
- CC(=O)COC(=O)NCC(C)C: 1.9
- CC(=O)O[C@H]1CCC[C@H](CO)N1: 5.8
- CC(C)(C)CNC(=O)OCC=O: 6.9
- CO[C@H]1CCC[C@H](OC(C)=O)N1: 13.1
- COC(=O)[C@H]1CCC[C@@H](CO)N1: 14.6
- COC(=O)N1CCC(OC)CC1: 17.5
- COC(=O)[C@H]1CCC[C@H](OC)N1: 20.7
- C=C(C)COCOCNC(C)=O: 32.9
- C=CCCOC(=O)OCN(C)C: 33.1
- C=CCCOCOCNC(C)=O: 36.9
- CON1CCC(OC(C)=O)CC1: 48.0

C5H8ClN5O4S3

- NS(=O)(=O)[C@]1(Cl)c2nn[nH]c2C[C@]1(S)S(N)(=O)=O: 0.0
- NS(=O)(=O)[C@]1(S)Cc2[nH]nnc2[C@@]1(Cl)S(N)(=O)=O: 0.7